Calculated geometry (gas phase, Å, at the energy minimum):

15
C6H6FNS
N 0.4151 0.8428 -1.6130
C 0.5935 2.0777 -2.2912
H -0.2972 -3.8027 1.1197
C -0.0970 -0.3865 0.3561
H -0.1128 2.1335 -3.1181
C -0.4302 -0.5027 1.6830
H -0.7910 -2.1603 3.1055
C -0.5373 -1.8520 2.1035
S 0.0871 -1.9274 -0.3833
C 0.0934 0.8482 -0.3806
C -0.2826 -2.7265 1.0831
H -0.5899 0.3530 2.3222
H -0.0545 1.7702 0.1807
H 1.6141 2.1302 -2.6670
F 0.3893 3.2025 -1.5007

Structure: FC/N=C/c1cccs1

15
C6H6FNS
H 1.6171 -2.8771 1.5087
C -1.1184 1.9110 -1.3844
N -1.1018 2.0674 0.0295
H -1.6823 1.0252 -1.6881
H -0.1085 1.8769 -1.8013
C 0.0825 -0.0834 0.4717
C -0.5743 1.1822 0.7802
C 1.1233 -2.1270 -0.4558
H 1.4965 -2.8907 -1.1170
S 0.3572 -0.7461 -1.0990
C 0.5799 -0.9280 1.4394
F -1.7480 3.0014 -1.9370
H 0.5110 -0.6997 2.4926
C 1.1742 -2.0962 0.9115
H -0.6085 1.3843 1.8489

Structure: FC/N=C\c1cccs1

21
C9H8F3N
C 2.3461 0.7253 1.4897
H 3.6104 1.4889 -0.1164
C -3.1564 -0.8242 -0.5372
C -0.4690 -1.0388 -1.2711
H -0.1642 0.6502 1.7203
F 2.2885 2.8447 0.4835
H -2.4332 0.1900 1.2051
C -2.1611 -0.3020 0.2807
C -1.4485 -1.5636 -2.0970
C -2.7757 -1.4437 -1.7118
H 0.5754 -1.1119 -1.5361
C 3.1200 1.8185 0.7972
H -1.2064 -2.0593 -3.0250
C 0.2039 0.1665 0.8085
H 3.0664 -0.0176 1.8327
H -4.2023 -0.7560 -0.2796
N 1.4460 0.1101 0.5427
C -0.8177 -0.4024 -0.0761
F -3.7243 -1.9495 -2.5125
F 4.0606 2.3104 1.6451
H 1.8416 1.1644 2.3575

Structure: Fc1ccc(/C=N/CC(F)F)cc1

28
C12H14FN
H -1.7927 1.2189 -1.4953
H -0.8633 -1.4167 2.1645
H 2.1388 1.7426 4.5176
H -2.5484 0.6500 -3.8168
C 1.4938 1.0572 3.9894
C -0.2131 -0.7310 2.6881
C 1.6271 0.8236 2.6249
H 0.3491 -0.2877 -4.1565
H 2.3978 1.3402 2.0677
C -1.4796 0.8292 -3.7136
H -1.1963 1.6628 -4.3514
C -0.7625 -0.6322 -2.3094
H 0.6149 -2.2049 -1.8358
C 0.7817 -0.0661 1.9648
C 0.4483 -1.1588 -1.5697
H 1.3356 -0.5831 -1.8704
C -0.6776 -0.4848 -3.8447
N 0.2182 -1.0837 -0.1407
C -1.0630 0.8804 -2.2267
F 0.3570 0.5996 5.9883
C -0.3595 -0.5095 4.0475
H -1.6444 -1.2076 -2.0255
H -0.1384 1.4460 -2.0954
C 0.4996 0.3830 4.6713
H 1.7415 0.3029 0.0384
H -1.0893 -1.2821 -4.4591
C 0.9459 -0.2791 0.5208
H -1.1211 -1.0089 4.6275

Structure: Fc1ccc(/C=N/CC2CCC2)cc1

31
C15H14FN
C 1.1522 3.4464 -2.6096
H -0.5139 -0.3032 3.2206
H 1.3862 -0.2957 1.6487
H 0.2436 2.9730 0.6042
F 1.8793 4.2811 -3.3689
C -0.3392 1.7379 -1.0407
C 0.5085 2.3849 -3.2152
H -0.7510 0.6874 -2.8641
H 1.6020 4.5277 -0.8220
H -1.6155 -0.0129 -0.7686
C -0.2401 1.5288 -2.4149
H -2.7361 0.4299 2.3870
C 1.0670 -1.2668 1.2936
C -2.0308 -0.0700 1.7225
H -0.0888 -4.7129 0.0029
C -0.5775 -3.0108 1.2129
C -1.1372 0.8122 -0.2271
C 1.0785 3.6836 -1.2451
H -1.6999 -1.6071 3.1800
C 1.4741 -3.2410 -0.0286
H 0.5965 2.2401 -4.2813
H 2.1109 -3.8117 -0.6896
C 1.8868 -1.9989 0.4412
H -2.5967 -0.7028 1.0265
C 0.2381 -3.7464 0.3602
C -1.0919 -0.9482 2.5584
N -1.2662 0.9456 1.0302
H 2.8456 -1.5984 0.1430
H -1.5381 -3.4098 1.5146
C 0.3275 2.8221 -0.4624
C -0.1742 -1.7639 1.6917

Structure: Fc1ccc(/C=N/CCc2ccccc2)cc1

31
C15H14FN
H 3.7261 -1.0806 0.5809
H 1.2694 1.6684 0.6426
H -0.2520 -2.5116 -0.0973
H -0.5217 2.8520 -1.0651
C -1.9060 0.7126 2.6304
H 3.5604 0.3166 -1.4571
C -0.8629 1.4386 0.5697
N -1.3782 1.2226 -1.8589
H -2.7778 0.4497 3.2107
H -0.6127 -0.7617 -3.3583
H 1.4877 0.3028 -2.8021
C -0.6535 0.6740 3.2157
C 0.4965 1.0153 2.5284
H -1.2318 -2.0890 -2.3750
C 0.5830 -1.8898 -0.3961
C -2.0026 1.0968 1.2982
C 2.8201 -1.0847 -0.0089
C 1.5608 -0.3121 -1.9147
C -0.9328 1.8653 -0.8542
H -2.9738 1.1395 0.8247
H 1.8073 -2.4939 1.2569
H -2.7801 -0.2368 -2.2520
H 1.4541 0.9688 3.0249
F -0.5525 0.2967 4.5009
C 0.4766 -1.1082 -1.5476
C 2.7263 -0.3011 -1.1535
C 0.3802 1.4092 1.2015
C -1.8403 -0.1464 -1.7074
C 1.7430 -1.8806 0.3689
C -0.8045 -1.0859 -2.3355
H -2.0082 -0.4469 -0.6708

Structure: Fc1ccc(/C=N\CCc2ccccc2)cc1